Calculated vibrations of C=C[C@H](C#N)OC/C=C\Cl, C7H8ClNO (isolated molecules, harmonic):

Vibrational wavenumbers, cm⁻¹: 18, 34, 81, 98, 145, 159, 211, 249, 311, 371, 420, 466, 570, 586, 624, 705, 725, 777, 894, 946, 966, 972, 997, 1019, 1024, 1096, 1121, 1145, 1226, 1280, 1318, 1335, 1350, 1369, 1426, 1456, 1519, 1690, 1693, 2289, 3004, 3075, 3085, 3153, 3177, 3184, 3232, 3249
Zero-point energy: 85.5 kcal/mol
Entropy at 298.15 K (vibrations below 60 cm^-1 counted as 60): 437.9 J/(mol K)
Rotational constants (GHz): 1.939, 0.534, 0.480